**Computed reaction enthalpies from bond strengths (gas phase, 298.15 K, bond dissociation enthalpies in kJ/mol, machine-learned potential, ±2 kJ/mol)**

CC(=O)ON1CCOC(C(C)=O)C1 + S -> CC(=O)S + CC(=O)C1CN(O)CCO1: ΔH 34.5 kJ/mol
  broken: C-O in CC(=O)ON1CCOC(C(C)=O)C1 282.8, S-H in S 380.5
  formed: C-S in CC(=O)S 310.1, O-H in CC(=O)C1CN(O)CCO1 318.7